Bond lengths and angles (computed, gas phase, atoms numbered as in the SMILES, hydrogens last):

**CO/C(CCc1ccccc1)=N\CC=O**

bond: length (Å)
- C1-O2: 1.426
- O2-C3: 1.356
- C3-C4: 1.508
- C4-C5: 1.538
- C5-C6: 1.503
- C6:C7: 1.396
- C7:C8: 1.391
- C8:C9: 1.391
- C9:C10: 1.391
- C10:C11: 1.391
- C3=N12: 1.268
- N12-C13: 1.449
- C13-C14: 1.508
- C14=O15: 1.206
- C11:C6: 1.395

angle: value (degrees)
- C1-O2-C3: 120.6
- O2-C3-C4: 121.4
- O2-C3-N12: 119.8
- C4-C3-N12: 118.9
- C3-C4-C5: 111.3
- C4-C5-C6: 112.0
- C5-C6-C7: 120.6
- C5-C6-C11: 120.7
- C7-C6-C11: 118.6
- C6-C7-C8: 120.9
- C7-C8-C9: 120.0
- C8-C9-C10: 119.6
- C9-C10-C11: 120.2
- C10-C11-C6: 120.7

**C=CO[C@H](/C=C\Oc1ccccc1)C1CCC1**

bond: length (Å)
- C1=C2: 1.335
- C2-O3: 1.355
- O3-C4: 1.431
- C4-C5: 1.496
- C5=C6: 1.329
- C6-O7: 1.371
- O7-C8: 1.375
- C8:C9: 1.389
- C9:C10: 1.393
- C10:C11: 1.389
- C11:C12: 1.393
- C12:C13: 1.387
- C4-C14: 1.509
- C14-C15: 1.544
- C15-C16: 1.545
- C16-C17: 1.545
- C13:C8: 1.391
- C17-C14: 1.545

angle: value (degrees)
- C1-C2-O3: 128.5
- C2-O3-C4: 116.9
- O3-C4-C5: 110.4
- O3-C4-C14: 106.4
- C5-C4-C14: 111.7
- C4-C5-C6: 124.7
- C5-C6-O7: 121.3
- C6-O7-C8: 116.7
- O7-C8-C9: 122.5
- O7-C8-C13: 116.5
- C9-C8-C13: 121.0
- C8-C9-C10: 119.0
- C9-C10-C11: 120.6
- C10-C11-C12: 119.6

**CC[C@H](C(=O)[C@H]1CC[C@H]2N[C@H](F)C[C@]2(C(N)=O)C1)[C@H]1CNSC1**

bond: length (Å)
- C1-C2: 1.523
- C2-C3: 1.530
- C3-C4: 1.527
- C4=O5: 1.212
- C4-C6: 1.519
- C6-C7: 1.531
- C7-C8: 1.541
- C8-C9: 1.519
- C9-N10: 1.466
- N10-C11: 1.430
- C11-F12: 1.409
- C11-C13: 1.534
- C13-C14: 1.550
- C14-C15: 1.541
- C15-N16: 1.352
- C15=O17: 1.219
- C14-C18: 1.524
- C3-C19: 1.536
- C19-C20: 1.537
- C20-N21: 1.458
- N21-S22: 1.720
- S22-C23: 1.832
- C18-C6: 1.560
- C23-C19: 1.537
- C14-C9: 1.532

angle: value (degrees)
- C1-C2-C3: 113.7
- C2-C3-C4: 110.2
- C2-C3-C19: 111.3
- C4-C3-C19: 107.8
- C3-C4-O5: 119.8
- C3-C4-C6: 118.3
- O5-C4-C6: 121.8
- C4-C6-C7: 110.7
- C4-C6-C18: 110.6
- C7-C6-C18: 113.7
- C6-C7-C8: 112.7
- C7-C8-C9: 109.2
- C8-C9-N10: 117.7
- C8-C9-C14: 113.0

**CC[C@H](C(=O)[C@H]1CC[C@H]2N[C@H](F)C[C@@]2(C(N)=O)C1)[C@H]1CNSC1**

bond: length (Å)
- C1-C2: 1.523
- C2-C3: 1.529
- C3-C4: 1.526
- C4=O5: 1.213
- C4-C6: 1.512
- C6-C7: 1.518
- C7-C8: 1.523
- C8-C9: 1.523
- C9-N10: 1.466
- N10-C11: 1.409
- C11-F12: 1.431
- C11-C13: 1.517
- C13-C14: 1.556
- C14-C15: 1.528
- C15-N16: 1.355
- C15=O17: 1.221
- C14-C18: 1.529
- C3-C19: 1.543
- C19-C20: 1.540
- C20-N21: 1.459
- N21-S22: 1.718
- S22-C23: 1.840
- C18-C6: 1.528
- C23-C19: 1.538
- C14-C9: 1.555

angle: value (degrees)
- C1-C2-C3: 113.0
- C2-C3-C4: 109.4
- C2-C3-C19: 111.4
- C4-C3-C19: 109.4
- C3-C4-O5: 121.0
- C3-C4-C6: 117.0
- O5-C4-C6: 122.0
- C4-C6-C7: 114.1
- C4-C6-C18: 110.8
- C7-C6-C18: 108.7
- C6-C7-C8: 108.5
- C7-C8-C9: 114.9
- C8-C9-N10: 113.8
- C8-C9-C14: 116.3

**CC[C@H](C(=O)[C@H]1CC[C@H]2N[C@@H](F)C[C@@]2(C(N)=O)C1)[C@@H]1CNSC1**

bond: length (Å)
- C1-C2: 1.524
- C2-C3: 1.541
- C3-C4: 1.520
- C4=O5: 1.213
- C4-C6: 1.520
- C6-C7: 1.544
- C7-C8: 1.533
- C8-C9: 1.523
- C9-N10: 1.467
- N10-C11: 1.418
- C11-F12: 1.412
- C11-C13: 1.521
- C13-C14: 1.555
- C14-C15: 1.534
- C15-N16: 1.356
- C15=O17: 1.219
- C14-C18: 1.526
- C3-C19: 1.530
- C19-C20: 1.534
- C20-N21: 1.463
- N21-S22: 1.727
- S22-C23: 1.838
- C18-C6: 1.532
- C23-C19: 1.534
- C14-C9: 1.555

angle: value (degrees)
- C1-C2-C3: 113.5
- C2-C3-C4: 108.3
- C2-C3-C19: 114.9
- C4-C3-C19: 111.0
- C3-C4-O5: 122.5
- C3-C4-C6: 117.2
- O5-C4-C6: 120.2
- C4-C6-C7: 110.6
- C4-C6-C18: 109.6
- C7-C6-C18: 110.0
- C6-C7-C8: 112.0
- C7-C8-C9: 110.4
- C8-C9-N10: 116.2
- C8-C9-C14: 111.1